**Proton affinities of CCCC(C)(C)C(N)=O, calculated (gas phase, 298.15 K, from a machine-learned potential, ±0.02 eV)**

| ion formed | atom | proton affinity (eV) |
| --- | --- | --- |
| CCCC(C)(C)C(N)=[OH+] | O | 9.321 |